# Bond dissociation enthalpy by substituent (calculated, isolated molecules, 298.15 K, ±2 kJ/mol)

| substituent | molecule | product | bond dissociation enthalpy (kJ/mol) |
| --- | --- | --- | --- |
| ethyl | CCCC(=O)N(C)CBr | CCCC(=O)[N]CBr + [CH3] | 382 |
| H | CC(=O)N(C)CBr | CC(=O)[N]CBr + [CH3] | 384 |
| methoxy | COCC(=O)N(C)CBr | COCC(=O)[N]CBr + [CH3] | 388 |
| trifluoromethyl | CN(CBr)C(=O)CC(F)(F)F | [CH3] + O=C(CC(F)(F)F)[N]CBr | 389 |
| nitro | CN(CBr)C(=O)C[N+](=O)[O-] | [CH3] + O=C(C[N+](=O)[O-])[N]CBr | 390 |

| substituent | molecule | product | bond dissociation enthalpy (kJ/mol) |
| --- | --- | --- | --- |
| tert-butyl | CC(C)(C)c1cccc(N)c1 | CC(C)(C)c1[c]ccc(N)c1 + [H] | 470 |
| acetyl | CC(=O)c1cccc(N)c1 | CC(=O)c1[c]ccc(N)c1 + [H] | 472 |
| ethyl | CCc1cccc(N)c1 | CCc1[c]ccc(N)c1 + [H] | 475 |
| amino | Nc1cccc(N)c1 | Nc1[c]ccc(N)c1 + [H] | 478 |
| hydroxy | Nc1cccc(O)c1 | Nc1cc[c]c(O)c1 + [H] | 478 |

| substituent | molecule | product | bond dissociation enthalpy (kJ/mol) |
| --- | --- | --- | --- |
| mercapto | O=C1CC(S)CCN1C(F)(F)F | O=C1CC(S)C[CH]N1C(F)(F)F + [H] | 392 |
| aminomethyl | NCC1CCN(C(F)(F)F)C(=O)C1 | NCC1C[CH]N(C(F)(F)F)C(=O)C1 + [H] | 393 |
| methylsulfonyl | CS(=O)(=O)C1CCN(C(F)(F)F)C(=O)C1 | CS(=O)(=O)C1C[CH]N(C(F)(F)F)C(=O)C1 + [H] | 394 |
| chloro | O=C1CC(Cl)CCN1C(F)(F)F | O=C1CC(Cl)C[CH]N1C(F)(F)F + [H] | 394 |
| hydroxymethyl | O=C1CC(CO)CCN1C(F)(F)F | O=C1CC(CO)C[CH]N1C(F)(F)F + [H] | 396 |